A relaxed molecule: calculated positions (Å); atoms in the order of the SMILES, hydrogens last

C#C/N=C/C=C\COC:

atom x y z
C1 -0.487 1.419 -4.213
C2 -0.142 1.665 -3.080
N3 0.268 2.052 -1.860
C4 0.197 1.200 -0.896
C5 0.639 1.621 0.421
C6 0.653 0.899 1.552
C7 0.238 -0.508 1.816
O8 -0.249 -1.167 0.677
C9 -0.610 -2.499 0.972
H10 -0.793 1.189 -5.201
H11 -0.177 0.193 -1.039
H12 0.994 2.643 0.462
H13 1.023 1.394 2.444
H14 -0.528 -0.503 2.605
H15 1.100 -1.052 2.227
H16 -1.401 -2.533 1.727
H17 0.250 -3.067 1.335
H18 -0.973 -2.945 0.051

Angles: C1–C2–N3 175°, C2–N3–C4 118°, N3–C4–C5 118°, C4–C5–C6 128°, C5–C6–C7 131°, C6–C7–O8 113°, C7–O8–C9 111°

N3=C4 E: C2 and C5 on opposite sides
C5=C6 Z: C4 and C7 on the same side